Computed tautomers (isolated molecules, 298.15 K, ±0.5 kcal/mol):

tautomer A	tautomer B	ΔH (A to B) (kcal/mol)	ΔG (A to B) (kcal/mol)	B at equilibrium (%)
CC(C)CC(C=CO)c1ccc(F)cc1	CC(C)CC(CC=O)c1ccc(F)cc1	-8.4	-8.7	>99
C#CCCOC(O)=Cc1cccs1	C#CCCOC(=O)Cc1cccs1	-21.3	-21.3	>99
CSN1CC(C2CC2)C=C1O	CSN1CC(C2CC2)CC1=O	-24.0	-24.1	>99
CS(=O)(=O)C1CCCC(=CO)O1	CS(=O)(=O)C1CCCC(C=O)O1	-6.0	-6.3	>99
C=C(O)c1c[nH]ccc1=S	CC(=O)c1cnccc1S	-16.0	-16.6	>99
C=C(O)c1cnccc1S	CC(=O)c1cnccc1S	-13.4	-13.3	>99
CC(O)=C1C=NC=CC1=S	CC(=O)c1cnccc1S	-7.4	-7.9	>99
CC(=O)c1c[nH]ccc1=S	CC(=O)c1cnccc1S	-7.6	-7.4	>99